Geometry, calculated (isolated molecules, Å, at the energy minimum)

**C=CO[C@@H](/C=C\Cc1ccccc1)[S@@](C)=O, C13H16O2S**

32
C=CO[C@@H](/C=C\Cc1ccccc1)[S@@](C)=O C13H16O2S
C 3.286 1.125 -1.930
C 2.596 2.190 -2.332
O 1.279 2.464 -2.107
C 0.547 1.492 -1.389
C 0.806 1.563 0.077
C 0.792 0.537 0.931
C 0.524 -0.907 0.620
C -0.456 -1.501 1.605
C -1.810 -1.169 1.530
C -2.708 -1.689 2.454
C -2.267 -2.543 3.462
C -0.921 -2.876 3.541
C -0.021 -2.356 2.615
S -1.223 1.883 -1.715
C -1.142 1.636 -3.489
O -1.970 0.722 -1.168
H 4.324 1.058 -2.211
H 2.868 0.337 -1.323
H 3.040 2.984 -2.914
H 0.700 0.494 -1.808
H 1.005 2.563 0.444
H 0.994 0.754 1.975
H 0.135 -1.020 -0.390
H 1.465 -1.462 0.686
H -2.148 -0.504 0.746
H -3.755 -1.428 2.387
H -2.969 -2.945 4.180
H -0.570 -3.541 4.318
H 1.027 -2.621 2.676
H -0.807 0.618 -3.680
H -0.468 2.368 -3.926
H -2.153 1.774 -3.865

Rotational constants (GHz): 0.888, 0.251, 0.207

**C=C[C@@]1(/C=N/O)CS[C@H](NC(=O)c2ccccc2)C1, C14H16N2O2S**

35
C=C[C@@]1(/C=N/O)CS[C@H](NC(=O)c2ccccc2)C1 C14H16N2O2S
C -3.269 2.642 1.545
C -2.113 2.356 2.141
C -0.850 1.903 1.452
C -1.151 1.465 0.046
N -0.776 2.157 -0.953
O -1.160 1.535 -2.155
C 0.204 3.018 1.504
S 1.843 2.223 1.402
C 1.204 0.549 1.685
N 1.225 -0.209 0.447
C 1.108 -1.561 0.470
O 0.982 -2.175 1.521
C 1.128 -2.250 -0.856
C 0.769 -1.611 -2.043
C 0.789 -2.315 -3.243
C 1.170 -3.652 -3.261
C 1.519 -4.292 -2.075
C 1.490 -3.596 -0.875
C -0.211 0.735 2.221
H -4.119 2.971 2.124
H -3.398 2.561 0.474
H -2.028 2.460 3.218
H -1.709 0.542 -0.099
H -0.866 2.166 -2.816
H 0.089 3.719 0.682
H 0.129 3.549 2.451
H 1.828 0.035 2.413
H 1.447 0.277 -0.404
H 0.431 -0.583 -2.042
H 0.498 -1.822 -4.159
H 1.186 -4.197 -4.195
H 1.806 -5.334 -2.087
H 1.740 -4.075 0.060
H -0.775 -0.192 2.128
H -0.160 1.001 3.279

Rotational constants (GHz): 0.596, 0.213, 0.189

**C=C[C@@]1(/C=N\O)CS[C@H](NC(=O)c2ccccc2)C1, C14H16N2O2S**

35
C=C[C@@]1(/C=N\O)CS[C@H](NC(=O)c2ccccc2)C1 C14H16N2O2S
C 0.218 3.659 -3.247
C -0.230 2.663 -2.484
C 0.529 2.013 -1.355
C 0.883 0.597 -1.780
N 0.130 -0.415 -1.974
O -1.216 -0.139 -1.703
C 1.833 2.725 -0.994
S 2.331 2.050 0.620
C 0.635 1.565 1.082
N 0.571 0.127 1.243
C -0.498 -0.446 1.851
O -1.357 0.221 2.411
C -0.559 -1.940 1.806
C -1.274 -2.585 2.814
C -1.377 -3.970 2.818
C -0.781 -4.717 1.806
C -0.084 -4.075 0.788
C 0.030 -2.689 0.788
C -0.267 2.080 -0.038
H -0.396 4.063 -4.038
H 1.196 4.100 -3.112
H -1.211 2.242 -2.668
H 1.925 0.389 -1.999
H -1.635 -0.989 -1.859
H 1.667 3.797 -0.908
H 2.632 2.544 -1.711
H 0.364 2.018 2.033
H 1.257 -0.438 0.775
H -1.742 -1.984 3.579
H -1.923 -4.467 3.607
H -0.866 -5.794 1.806
H 0.365 -4.651 -0.008
H 0.544 -2.202 -0.032
H -0.502 3.130 0.145
H -1.193 1.515 -0.062

Rotational constants (GHz): 0.704, 0.208, 0.188

**CCc1cccc(OCSC)c1, C10H14OS**

26
CCc1cccc(OCSC)c1 C10H14OS
C 2.507 1.516 -1.405
C 2.711 0.953 0.001
C 1.743 -0.158 0.305
C 2.133 -1.490 0.251
C 1.203 -2.502 0.481
C -0.117 -2.193 0.764
C -0.512 -0.857 0.821
O -1.831 -0.654 1.127
C -2.312 0.669 1.177
S -2.525 1.456 -0.429
C -3.828 0.387 -1.067
C 0.410 0.157 0.592
H 1.494 1.899 -1.524
H 2.658 0.739 -2.154
H 3.205 2.328 -1.607
H 2.587 1.753 0.733
H 3.731 0.581 0.105
H 3.163 -1.738 0.029
H 1.511 -3.537 0.442
H -0.852 -2.963 0.949
H -1.657 1.314 1.764
H -3.279 0.598 1.668
H -3.489 -0.645 -1.088
H -4.042 0.715 -2.080
H -4.729 0.475 -0.463
H 0.116 1.196 0.609

Rotational constants (GHz): 1.181, 0.519, 0.403